## Calculated deprotonation enthalpy by substituent (gas phase, 298.15 K, ±0.02 eV)

substituent	molecule	product	deprotonation enthalpy (eV)
nitro	CCNC(=O)NC[N+](=O)[O-]	CCNC(=O)N[CH-][N+](=O)[O-]	14.902
formyl	CCNC(=O)NCC=O	CCNC(=O)N[CH-]C=O	14.997
acetyl	CCNC(=O)NCC(C)=O	CCNC(=O)N[CH-]C(C)=O	15.147
methylsulfonyl	CCNC(=O)NCS(C)(=O)=O	CCNC(=O)N[CH-]S(C)(=O)=O	15.382
cyano	CCNC(=O)NCC#N	CCNC(=O)N[CH-]C#N	15.393
carboxy	CCNC(=O)NCC(=O)O	CCNC(=O)N[CH-]C(=O)O	15.649
carbamoyl	CCNC(=O)NCC(N)=O	CCNC(=O)N[CH-]C(N)=O	15.653
methoxycarbonyl	CCNC(=O)NCC(=O)OC	CCNC(=O)N[CH-]C(=O)OC	15.790